Calculated bond dissociation enthalpies (gas phase, 298.15 K, from a machine-learned potential, ±3 kJ/mol)

O=C(CCO)CCC(=O)c1ccccc1:

| bond | radicals formed | bond dissociation enthalpy (kJ/mol) |
| --- | --- | --- |
| C-C | O=[C]CCC(=O)c1ccccc1 + [CH2]CO | 369 |
| C-C | [CH2]C(=O)CCC(=O)c1ccccc1 + [CH2]O | 352 |
| C-O | [CH2]CC(=O)CCC(=O)c1ccccc1 + [OH] (hydroxyl radical) | 404 |
| C-C | O=[C]CCO + [CH2]CC(=O)c1ccccc1 | 365 |
| C-C | [CH2]C(=O)CCO + [CH2]C(=O)c1ccccc1 | 339 |
| C-C | [CH2]CC(=O)CCO + O=[C]c1ccccc1 | 362 |
| C-C | O=[C]CCC(=O)CCO + [c]1ccccc1 (phenyl radical) | 418 |
| C-H | O=C([CH]CO)CCC(=O)c1ccccc1 + [H] (hydrogen atom) | 395 |
| C-H | O=C(C[CH]O)CCC(=O)c1ccccc1 + [H] (hydrogen atom) | 399 |
| O-H | [O]CCC(=O)CCC(=O)c1ccccc1 + [H] (hydrogen atom) | 450 |
| C-H | O=C([CH]CC(=O)c1ccccc1)CCO + [H] (hydrogen atom) | 392 |
| C-H | O=C(C[CH]C(=O)c1ccccc1)CCO + [H] (hydrogen atom) | 396 |
| C-H | O=C(CCO)CCC(=O)c1[c]cccc1 + [H] (hydrogen atom) | 480 |
| C-H | O=C(CCO)CCC(=O)c1c[c]ccc1 + [H] (hydrogen atom) | 470 |
| C-H | O=C(CCO)CCC(=O)c1cc[c]cc1 + [H] (hydrogen atom) | 472 |

O=C(Cl)CCC(=O)C1CO1:

| bond | radicals formed | bond dissociation enthalpy (kJ/mol) |
| --- | --- | --- |
| C-Cl | O=[C]CCC(=O)C1CO1 + [Cl] (chlorine atom) | 356 |
| C-C | O=[C]Cl + [CH2]CC(=O)C1CO1 | 371 |
| C-C | [CH2]C(=O)Cl + [CH2]C(=O)C1CO1 | 339 |
| C-C | [CH2]CC(=O)Cl + O=[C]C1CO1 | 368 |
| C-C | O=[C]CCC(=O)Cl + [CH]1CO1 | 382 |
| C-H | O=C(Cl)[CH]CC(=O)C1CO1 + [H] (hydrogen atom) | 399 |
| C-H | O=C(Cl)C[CH]C(=O)C1CO1 + [H] (hydrogen atom) | 394 |
| C-H | O=C(Cl)CCC(=O)[C]1CO1 + [H] (hydrogen atom) | 413 |
| C-H | O=C(Cl)CCC(=O)C1[CH]O1 + [H] (hydrogen atom) | 437 |

O=C(F)CCC(=O)c1ccc(C(F)(F)F)cc1:

| bond | radicals formed | bond dissociation enthalpy (kJ/mol) |
| --- | --- | --- |
| C-F | O=[C]CCC(=O)c1ccc(C(F)(F)F)cc1 + [F] (fluorine atom) | 511 |
| C-C | O=[C]F + [CH2]CC(=O)c1ccc(C(F)(F)F)cc1 | 408 |
| C-C | [CH2]C(=O)F + [CH2]C(=O)c1ccc(C(F)(F)F)cc1 | 341 |
| C-C | [CH2]CC(=O)F + O=[C]c1ccc(C(F)(F)F)cc1 | 358 |
| C-C | O=[C]CCC(=O)F + FC(F)(F)c1cc[c]cc1 | 414 |
| C-C | O=C(F)CCC(=O)c1cc[c]cc1 + F[C](F)F | 459 |
| C-F | O=C(F)CCC(=O)c1ccc([C](F)F)cc1 + [F] (fluorine atom) | 489 |
| C-H | O=C(F)[CH]CC(=O)c1ccc(C(F)(F)F)cc1 + [H] (hydrogen atom) | 399 |
| C-H | O=C(F)C[CH]C(=O)c1ccc(C(F)(F)F)cc1 + [H] (hydrogen atom) | 392 |
| C-H | O=C(F)CCC(=O)c1[c]cc(C(F)(F)F)cc1 + [H] (hydrogen atom) | 470 |
| C-H | O=C(F)CCC(=O)c1c[c]c(C(F)(F)F)cc1 + [H] (hydrogen atom) | 478 |